**Reaction enthalpies from bond strengths (computed, gas phase, 298.15 K, bond dissociation enthalpies in kJ/mol, machine-learned potential, ±2 kJ/mol)**

CCc1cnc(Cc2ccccc2)nc1 + OO -> CC(O)c1cnc(Cc2ccccc2)nc1 + O; broken C-H in CCc1cnc(Cc2ccccc2)nc1 368, O-O in OO 210; formed C-O in CC(O)c1cnc(Cc2ccccc2)nc1 349, H-O in O 496; ΔH 578 - 845 = -267 kJ/mol

COC(=O)CC=CC(=O)CC(=O)O + S -> COC(=O)CC=CS + O=CCC(=O)O; broken C-C in COC(=O)CC=CC(=O)CC(=O)O 412, S-H in S 380; formed C-S in COC(=O)CC=CS 366, C-H in O=CCC(=O)O 377; ΔH 792 - 743 = 49 kJ/mol

CC(=O)N1CCOC(C#N)C1 + ClCl -> Cl + CC(=O)N1CC(C#N)OCC1Cl; broken H-C in CC(=O)N1CCOC(C#N)C1 393, Cl-Cl in ClCl 242; formed H-Cl in Cl 431, C-Cl in CC(=O)N1CC(C#N)OCC1Cl 334; ΔH 635 - 765 = -130 kJ/mol